Calculated conformers (gas phase, atoms numbered as in the SMILES, hydrogens last, ±0.1 kcal/mol)

**O=C(Nc1ccnnc1)[C@@H]1CCC[C@H]2C[C@@H]3CCCC[C@@H]3C[C@H]2C1**

conformer	shape	energy above the lowest (kcal/mol)
1	O1-C2-N3-C4 -4°; C2-N3-C4-C5 4°; O1-C2-C10-C11 85°; C13 on C14 equatorial; C17 on C16 axial; C20 on C21 equatorial; C24 on C23 axial; C15 on C16 equatorial; C22 on C21 axial	0.00
2	O1-C2-N3-C4 -2°; C2-N3-C4-C5 -179°; O1-C2-C10-C11 83°; C13 on C14 equatorial; C17 on C16 axial; C20 on C21 equatorial; C24 on C23 axial; C15 on C16 equatorial; C22 on C21 axial	1.51
3	O1-C2-N3-C4 7°; C2-N3-C4-C5 -4°; O1-C2-C10-C11 4°	4.14
4	O1-C2-N3-C4 3°; C2-N3-C4-C5 -2°; O1-C2-C10-C11 38°	4.50

**O=C(Nc1ccnnc1)[C@@H]1CNc2cnsc21**

conformer	shape	energy above the lowest (kcal/mol)
1	O1-C2-N3-C4 -2°; C2-N3-C4-C5 2°; O1-C2-C10-C11 -139°	0.00
2	O1-C2-N3-C4 -3°; C2-N3-C4-C5 -176°; O1-C2-C10-C11 -138°	1.44
3	O1-C2-N3-C4 4°; C2-N3-C4-C5 -4°; O1-C2-C10-C11 8°	2.84
4	O1-C2-N3-C4 2°; C2-N3-C4-C5 4°; O1-C2-C10-C11 16°	2.85
5	O1-C2-N3-C4 5°; C2-N3-C4-C5 172°; O1-C2-C10-C11 7°	4.13

**O=C(Nc1ccnnc1)N[C@@H]1C[C@@H]2CCC[C@@H]2N1**

conformer	shape	energy above the lowest (kcal/mol)
1	O1-C2-N3-C4 5°; C2-N3-C4-C5 0°; O1-C2-N10-C11 -153°; C2-N10-C11-C12 53°; hydrogen bond N3-H···N18 1.95 Å	0.00
2	O1-C2-N3-C4 -1°; C2-N3-C4-C5 174°; O1-C2-N10-C11 155°; C2-N10-C11-C12 -168°; hydrogen bond N3-H···N18 2.01 Å	2.42
3	O1-C2-N3-C4 -2°; C2-N3-C4-C5 -5°; O1-C2-N10-C11 9°; C2-N10-C11-C12 -172°	2.89
4	O1-C2-N3-C4 2°; C2-N3-C4-C5 5°; O1-C2-N10-C11 -7°; C2-N10-C11-C12 -80°	3.88

**O=C(Nc1ccnnc1)N[C@@H]1C[C@@H]2CCC[C@H]2N1**

conformer	shape	energy above the lowest (kcal/mol)
1	O1-C2-N3-C4 -1°; C2-N3-C4-C5 -8°; O1-C2-N10-C11 148°; C2-N10-C11-C12 -173°; hydrogen bond N3-H···N18 1.96 Å	0.00
2	O1-C2-N3-C4 0°; C2-N3-C4-C5 171°; O1-C2-N10-C11 149°; C2-N10-C11-C12 -174°; hydrogen bond N3-H···N18 1.97 Å	1.54
3	O1-C2-N3-C4 -2°; C2-N3-C4-C5 -1°; O1-C2-N10-C11 10°; C2-N10-C11-C12 -73°	2.89
4	O1-C2-N3-C4 -1°; C2-N3-C4-C5 -10°; O1-C2-N10-C11 9°; C2-N10-C11-C12 -75°	2.93
5	O1-C2-N3-C4 -2°; C2-N3-C4-C5 177°; O1-C2-N10-C11 161°; C2-N10-C11-C12 -162°; hydrogen bond N3-H···N18 2.17 Å	3.87

**O=C(Nc1ccnnc1)N[C@@H]1C[C@H]2CCC[C@@H]2N1**

conformer	shape	energy above the lowest (kcal/mol)
1	O1-C2-N3-C4 0°; C2-N3-C4-C5 -9°; O1-C2-N10-C11 147°; C2-N10-C11-C12 176°; hydrogen bond N3-H···N18 1.94 Å	0.00
2	O1-C2-N3-C4 0°; C2-N3-C4-C5 -6°; O1-C2-N10-C11 158°; C2-N10-C11-C12 -166°; hydrogen bond N3-H···N18 2.04 Å	0.07
3	O1-C2-N3-C4 0°; C2-N3-C4-C5 -5°; O1-C2-N10-C11 9°; C2-N10-C11-C12 -85°	0.18
4	O1-C2-N3-C4 3°; C2-N3-C4-C5 -1°; O1-C2-N10-C11 9°; C2-N10-C11-C12 -82°	0.21
5	O1-C2-N3-C4 -1°; C2-N3-C4-C5 175°; O1-C2-N10-C11 157°; C2-N10-C11-C12 -165°; hydrogen bond N3-H···N18 2.04 Å	1.55

**O=C(Nc1ccnnc1)Nc1cn[nH]c1**

conformer	shape	energy above the lowest (kcal/mol)
1	O1-C2-N3-C4 -1°; C2-N3-C4-C5 1°; O1-C2-N10-C11 -172°; C2-N10-C11-C12 80°	0.00
2	O1-C2-N3-C4 2°; C2-N3-C4-C5 6°; O1-C2-N10-C11 0°; C2-N10-C11-C12 -177°	0.78
3	O1-C2-N3-C4 0°; C2-N3-C4-C5 -180°; O1-C2-N10-C11 0°; C2-N10-C11-C12 180°	2.22
4	O1-C2-N3-C4 162°; C2-N3-C4-C5 -22°; O1-C2-N10-C11 -1°; C2-N10-C11-C12 180°	2.71
5	O1-C2-N3-C4 -170°; C2-N3-C4-C5 -149°; O1-C2-N10-C11 1°; C2-N10-C11-C12 180°	3.12